Conformers of CCC[Si@](CC=O)(c1ncno1)[C@H](Cl)OC(F)(F)F, calculated (gas phase, atoms numbered as in the SMILES, hydrogens last, from a machine-learned potential, ±0.1 kcal/mol)

conformer: shape | ΔE (kcal/mol)
1: C1-C2-C3-Si4 179°; C2-C3-Si4-C5 59°; C3-Si4-C5-C6 46°; Si4-C5-C6-O7 -78°; C3-Si4-C8-N9 122° | 0.00
2: C1-C2-C3-Si4 61°; C2-C3-Si4-C5 161°; C3-Si4-C5-C6 -62°; Si4-C5-C6-O7 81°; C3-Si4-C8-N9 -76° | 0.36
3: C1-C2-C3-Si4 -59°; C2-C3-Si4-C5 86°; C3-Si4-C5-C6 45°; Si4-C5-C6-O7 -78°; C3-Si4-C8-N9 112° | 0.47
4: C1-C2-C3-Si4 -178°; C2-C3-Si4-C5 -175°; C3-Si4-C5-C6 -178°; Si4-C5-C6-O7 -73°; C3-Si4-C8-N9 145° | 0.67
5: C1-C2-C3-Si4 -176°; C2-C3-Si4-C5 -71°; C3-Si4-C5-C6 77°; Si4-C5-C6-O7 -5°; C3-Si4-C8-N9 -25° | 1.09